Bond dissociation enthalpy by substituent, calculated (isolated molecules, 298.15 K, ±0.02 eV)

substituent: molecule, product, bond dissociation enthalpy (eV)
vinyl: C=CCOC(=O)NCC(C)=O, C=C[CH]OC(=O)NCC(C)=O + [H], 3.590
phenyl: CC(=O)CNC(=O)OCc1ccccc1, CC(=O)CNC(=O)O[CH]c1ccccc1 + [H], 3.730
ethynyl: C#CCOC(=O)NCC(C)=O, C#C[CH]OC(=O)NCC(C)=O + [H], 3.767
formyl: CC(=O)CNC(=O)OCC=O, CC(=O)CNC(=O)O[CH]C=O + [H], 3.807
acetyl: CC(=O)CNC(=O)OCC(C)=O, CC(=O)[CH]OC(=O)NCC(C)=O + [H], 3.849
cyano: CC(=O)CNC(=O)OCC#N, CC(=O)CNC(=O)O[CH]C#N + [H], 3.897
methoxycarbonyl: COC(=O)COC(=O)NCC(C)=O, COC(=O)[CH]OC(=O)NCC(C)=O + [H], 3.974
carbamoyl: CC(=O)CNC(=O)OCC(N)=O, CC(=O)CNC(=O)O[CH]C(N)=O + [H], 4.046
carboxy: CC(=O)CNC(=O)OCC(=O)O, CC(=O)CNC(=O)O[CH]C(=O)O + [H], 4.050
methylthio: CSCOC(=O)NCC(C)=O, CS[CH]OC(=O)NCC(C)=O + [H], 4.060
dimethylamino: CC(=O)CNC(=O)OCN(C)C, CC(=O)CNC(=O)O[CH]N(C)C + [H], 4.167
chloro: CC(=O)CNC(=O)OCCl, CC(=O)CNC(=O)O[CH]Cl + [H], 4.190
mercapto: CC(=O)CNC(=O)OCS, CC(=O)CNC(=O)O[CH]S + [H], 4.203
methoxy: COCOC(=O)NCC(C)=O, CO[CH]OC(=O)NCC(C)=O + [H], 4.229
methyl: CCOC(=O)NCC(C)=O, C[CH]OC(=O)NCC(C)=O + [H], 4.233
bromo: CC(=O)CNC(=O)OCBr, CC(=O)CNC(=O)O[CH]Br + [H], 4.243
cyclopropyl: CC(=O)CNC(=O)OCC1CC1, CC(=O)CNC(=O)O[CH]C1CC1 + [H], 4.244
hydroxy: CC(=O)CNC(=O)OCO, CC(=O)CNC(=O)O[CH]O + [H], 4.247
ethyl: CCCOC(=O)NCC(C)=O, CC[CH]OC(=O)NCC(C)=O + [H], 4.248
acetamido: CC(=O)CNC(=O)OCNC(C)=O, CC(=O)CNC(=O)O[CH]NC(C)=O + [H], 4.253
aminomethyl: CC(=O)CNC(=O)OCCN, CC(=O)CNC(=O)O[CH]CN + [H], 4.254
amino: CC(=O)CNC(=O)OCN, CC(=O)CNC(=O)O[CH]N + [H], 4.258
isopropyl: CC(=O)CNC(=O)OCC(C)C, CC(=O)CNC(=O)O[CH]C(C)C + [H], 4.262
tert-butyl: CC(=O)CNC(=O)OCC(C)(C)C, CC(=O)CNC(=O)O[CH]C(C)(C)C + [H], 4.273
benzyl: CC(=O)CNC(=O)OCCc1ccccc1, CC(=O)CNC(=O)O[CH]Cc1ccccc1 + [H], 4.286
H: COC(=O)NCC(C)=O, [CH2]OC(=O)NCC(C)=O + [H], 4.297
methylsulfonyl: CC(=O)CNC(=O)OCS(C)(=O)=O, CC(=O)CNC(=O)O[CH]S(C)(=O)=O + [H], 4.307
trifluoromethyl: CC(=O)CNC(=O)OCC(F)(F)F, CC(=O)CNC(=O)O[CH]C(F)(F)F + [H], 4.307
nitro: CC(=O)CNC(=O)OC[N+](=O)[O-], CC(=O)CNC(=O)O[CH][N+](=O)[O-] + [H], 4.317
hydroxymethyl: CC(=O)CNC(=O)OCCO, CC(=O)CNC(=O)O[CH]CO + [H], 4.325
acetoxy: CC(=O)CNC(=O)OCOC(C)=O, CC(=O)CNC(=O)O[CH]OC(C)=O + [H], 4.391
fluoro: CC(=O)CNC(=O)OCF, CC(=O)CNC(=O)O[CH]F + [H], 4.419

methoxycarbonyl: COC(=O)COc1cccc(C(=O)O)c1, COC(=O)COc1c[c]cc(C(=O)O)c1 + [H], 4.886
amino: NCOc1cccc(C(=O)O)c1, NCOc1c[c]cc(C(=O)O)c1 + [H], 4.892
dimethylamino: CN(C)COc1cccc(C(=O)O)c1, CN(C)COc1c[c]cc(C(=O)O)c1 + [H], 4.895
acetamido: CC(=O)NCOc1cccc(C(=O)O)c1, CC(=O)NCOc1c[c]cc(C(=O)O)c1 + [H], 4.896
cyclopropyl: O=C(O)c1cccc(OCC2CC2)c1, O=C(O)c1c[c]cc(OCC2CC2)c1 + [H], 4.897
vinyl: C=CCOc1cccc(C(=O)O)c1, C=CCOc1c[c]cc(C(=O)O)c1 + [H], 4.897
isopropyl: CC(C)COc1cccc(C(=O)O)c1, CC(C)COc1c[c]cc(C(=O)O)c1 + [H], 4.898
hydroxy: O=C(O)c1cccc(OCO)c1, O=C(O)c1c[c]cc(OCO)c1 + [H], 4.898
tert-butyl: CC(C)(C)COc1cccc(C(=O)O)c1, CC(C)(C)COc1c[c]cc(C(=O)O)c1 + [H], 4.898
ethyl: CCCOc1cccc(C(=O)O)c1, CCCOc1c[c]cc(C(=O)O)c1 + [H], 4.898
phenyl: O=C(O)c1cccc(OCc2ccccc2)c1, O=C(O)c1c[c]cc(OCc2ccccc2)c1 + [H], 4.898
methoxy: COCOc1cccc(C(=O)O)c1, COCOc1c[c]cc(C(=O)O)c1 + [H], 4.898
methyl: CCOc1cccc(C(=O)O)c1, CCOc1c[c]cc(C(=O)O)c1 + [H], 4.899
benzyl: O=C(O)c1cccc(OCCc2ccccc2)c1, O=C(O)c1c[c]cc(OCCc2ccccc2)c1 + [H], 4.899
H: COc1cccc(C(=O)O)c1, COc1c[c]cc(C(=O)O)c1 + [H], 4.900
methylthio: CSCOc1cccc(C(=O)O)c1, CSCOc1c[c]cc(C(=O)O)c1 + [H], 4.901
aminomethyl: NCCOc1cccc(C(=O)O)c1, NCCOc1c[c]cc(C(=O)O)c1 + [H], 4.901
ethynyl: C#CCOc1cccc(C(=O)O)c1, C#CCOc1c[c]cc(C(=O)O)c1 + [H], 4.903
hydroxymethyl: O=C(O)c1cccc(OCCO)c1, O=C(O)c1c[c]cc(OCCO)c1 + [H], 4.904
mercapto: O=C(O)c1cccc(OCS)c1, O=C(O)c1c[c]cc(OCS)c1 + [H], 4.905
acetoxy: CC(=O)OCOc1cccc(C(=O)O)c1, CC(=O)OCOc1c[c]cc(C(=O)O)c1 + [H], 4.907
carboxy: O=C(O)COc1cccc(C(=O)O)c1, O=C(O)COc1c[c]cc(C(=O)O)c1 + [H], 4.907
formyl: O=CCOc1cccc(C(=O)O)c1, O=CCOc1c[c]cc(C(=O)O)c1 + [H], 4.907
acetyl: CC(=O)COc1cccc(C(=O)O)c1, CC(=O)COc1c[c]cc(C(=O)O)c1 + [H], 4.907
carbamoyl: NC(=O)COc1cccc(C(=O)O)c1, NC(=O)COc1c[c]cc(C(=O)O)c1 + [H], 4.909
cyano: N#CCOc1cccc(C(=O)O)c1, N#CCOc1c[c]cc(C(=O)O)c1 + [H], 4.909
methylsulfonyl: CS(=O)(=O)COc1cccc(C(=O)O)c1, CS(=O)(=O)COc1c[c]cc(C(=O)O)c1 + [H], 4.910
fluoro: O=C(O)c1cccc(OCF)c1, O=C(O)c1c[c]cc(OCF)c1 + [H], 4.911
chloro: O=C(O)c1cccc(OCCl)c1, O=C(O)c1c[c]cc(OCCl)c1 + [H], 4.913
trifluoromethyl: O=C(O)c1cccc(OCC(F)(F)F)c1, O=C(O)c1c[c]cc(OCC(F)(F)F)c1 + [H], 4.914
bromo: O=C(O)c1cccc(OCBr)c1, O=C(O)c1c[c]cc(OCBr)c1 + [H], 4.914
nitro: O=C(O)c1cccc(OC[N+](=O)[O-])c1, O=C(O)c1c[c]cc(OC[N+](=O)[O-])c1 + [H], 4.920